# Geometry (computed, gas phase, Å, at the energy minimum)

26
C8H15O2P
H 0.7211 -1.0054 3.5643
C 0.1505 -0.0350 1.2655
H -1.1185 -1.2136 -3.5099
H 1.6800 -2.2804 -0.7602
H -0.0848 -2.1133 -0.6216
C -0.1282 2.9245 -1.1394
C -0.8858 -0.4126 -2.8091
P 0.8658 -0.5811 -2.2967
C 0.8785 0.6444 -0.8834
H 1.8379 0.4937 -0.3744
H -1.5608 -0.4706 -1.9559
H 1.2145 -0.0823 1.4793
C 0.8242 2.0382 -1.4223
C -0.7629 -0.4092 2.1622
C -0.3662 -0.8870 3.5175
H -0.8140 -1.8549 3.7361
O -0.8251 -0.0279 4.5568
H 1.6241 2.2916 -2.1085
H -1.0297 0.5382 -3.3193
H -0.9353 2.6809 -0.4644
H -1.8162 -0.3452 1.9209
H 0.6374 -2.9675 -2.0010
H -0.1084 3.9103 -1.5794
C 0.7546 -2.1283 -1.3163
O -0.1866 0.4269 0.0370
H -0.5662 0.8655 4.3221

Structure: C=C[C@@H](O/C=C/CO)P(C)C

22
C6H12BNO2
C 0.8261 1.9114 1.6949
C 0.2923 0.2684 0.0685
H 0.6832 2.9701 1.9010
H 1.9500 2.3918 -0.7710
C 0.0553 -1.7645 -0.4200
C -0.0157 -0.4138 -1.2398
H 0.4065 2.2101 -1.6267
C 0.8599 2.4726 -0.6740
H 0.6315 -1.1074 1.8023
H 0.7569 -0.3305 -2.0030
H 1.8905 1.6686 1.8072
H 0.6081 3.5065 -0.4457
H 0.8528 -2.4216 -0.7677
N 0.3359 1.6102 0.3675
C 0.4058 -0.8802 0.7704
H -2.1016 -1.2031 0.8532
H -0.9853 -0.1753 -1.6803
O -2.3766 -1.9861 0.3690
H -2.4507 -3.9439 -0.9840
B -1.3374 -2.4915 -0.3632
O -1.5505 -3.6267 -1.0853
H 0.2630 1.3349 2.4266

Structure: CN(C)C1=C[C@@H](B(O)O)C1

25
C8H14N2O
C 1.0943 -1.2665 -1.3961
H -1.0822 -2.9066 -1.4825
H 1.3671 -1.2685 -2.4504
H 0.2585 1.4210 -1.3392
C -1.6791 -1.3449 0.7689
C 1.2848 1.9809 1.7910
C -0.8545 0.1648 2.1141
H 0.4827 2.6395 2.1549
H 1.5917 1.3222 2.6014
H 1.6928 -0.5262 -0.8717
H -0.2191 2.7599 -0.2782
H -0.8330 -1.9932 -2.9816
H 2.1315 2.6009 1.5039
C -0.7111 -0.7061 0.0561
N -0.3213 -0.9329 -1.2724
N 0.8722 1.1910 0.6483
H -0.7908 0.6674 3.0601
H -2.1914 -1.5876 -1.9224
H 1.3128 -2.2560 -0.9730
H -2.3603 -2.1380 0.5268
C 0.5771 2.0379 -0.5030
C -1.1524 -1.9112 -1.9448
O -1.7795 -0.8298 2.0245
C -0.1677 0.2980 0.9463
H 1.4768 2.5843 -0.7813

Structure: CN(C)c1cocc1N(C)C